Tautomers, calculated (isolated molecules, 298.15 K, ±0.013 to 0.03 eV):

tautomer A	tautomer B	ΔH (A to B) (eV)	ΔG (A to B) (eV)
O=C1CNC(C(F)F)=N1	Oc1cnc(C(F)F)[nH]1	0.069	0.062
Oc1c[nH]c(C(F)F)n1	Oc1cnc(C(F)F)[nH]1	0.173	0.158
O=C1CN=C(C(F)F)N1	Oc1cnc(C(F)F)[nH]1	0.341	0.334
OC1=NC(C(F)F)=NC1	Oc1cnc(C(F)F)[nH]1	-0.160	-0.179
O=C1CN=C(NC(F)F)C=C1Oc1cccnc1	Oc1cnc(NC(F)F)cc1Oc1cccnc1	-0.703	-0.671
O=C1CNC(=NC(F)F)C=C1Oc1cccnc1	Oc1cnc(NC(F)F)cc1Oc1cccnc1	-0.750	-0.721
Oc1c[nH]c(=NC(F)F)cc1Oc1cccnc1	Oc1cnc(NC(F)F)cc1Oc1cccnc1	-0.489	-0.488
O=C1C=NC(NC(F)F)=CC1Oc1cccnc1	Oc1cnc(NC(F)F)cc1Oc1cccnc1	-1.301	-1.279
Oc1c[nH]nn1	Oc1cnn[nH]1	0.167	0.155
O=c1cn[nH][nH]1	Oc1cnn[nH]1	-0.172	-0.187
OC1=NN=NC1	Oc1cnn[nH]1	-0.495	-0.503
O=C1CNN=N1	Oc1cnn[nH]1	-0.351	-0.348
O=c1cn[nH]cc1F	Oc1cnncc1F	0.040	0.044
O=C1C=NN=CC1F	Oc1cnncc1F	-1.070	-1.041
O=c1cn[nH]cn1	Oc1cnncn1	0.015	0.032
O=c1cnnc[nH]1	Oc1cnncn1	0.041	0.048
O=c1cn[nH]n1C(F)F	Oc1cnnn1C(F)F	-0.071	-0.077
O=C1CN=NN1C(F)F	Oc1cnnn1C(F)F	0.042	0.052